Conformers, computed (gas phase, atoms numbered as in the SMILES, hydrogens last, ±0.1 kcal/mol)

Br[C@@]12CCN[C@@H]1CCCS2

conformer,shape,relative energy (kcal/mol)
1,Br1 on C2 equatorial; C3 on C2 axial; N5 on C6 equatorial,0.00
2,differs in other angles,0.58
3,differs in other angles,2.26
4,differs in other angles,3.27

O=S(=O)(Nc1cccnc1)[C@@]12CSC[C@@H]1CC[C@@H](O)C2

conformer,shape,relative energy (kcal/mol)
1,O1-S2-N4-C5 51°; S2-N4-C5-C6 -48°; O1-S2-C11-C12 -29°; C17-C18-O19-H36 48°; S2 on C11 axial; C12 on C11 equatorial; C14 on C15 axial; O19 on C18 axial; hydrogen bond O19-H···O3 1.93 Å,0.00
2,O1-S2-N4-C5 51°; S2-N4-C5-C6 132°; O1-S2-C11-C12 -30°; C17-C18-O19-H36 49°; S2 on C11 axial; C12 on C11 equatorial; C14 on C15 axial; O19 on C18 axial; hydrogen bond O19-H···O3 1.91 Å,1.03
3,O1-S2-N4-C5 -178°; S2-N4-C5-C6 53°; O1-S2-C11-C12 -58°; C17-C18-O19-H36 73°; S2 on C11 axial; C12 on C11 equatorial; C14 on C15 axial; O19 on C18 axial; hydrogen bond O19-H···O3 1.83 Å,1.92
4,O1-S2-N4-C5 47°; S2-N4-C5-C6 -54°; O1-S2-C11-C12 -41°; C17-C18-O19-H36 53°; S2 on C11 equatorial; C12 on C11 axial; C14 on C15 equatorial; O19 on C18 equatorial,2.79
5,O1-S2-N4-C5 6°; S2-N4-C5-C6 -146°; O1-S2-C11-C12 -58°; C17-C18-O19-H36 58°; S2 on C11 equatorial; C12 on C11 axial; C14 on C15 equatorial; O19 on C18 equatorial,4.91